Geometry and vibrations (computed, isolated molecules, Å, at the energy minimum)

C#C[C@H]1CCS[C@H](OC(F)(F)F)[C@]1([Si](C)(C)C)S(C)(=O)=O, C12H19F3O3S2Si

Harmonic vibrations (cm^-1): 42, 47, 62, 78, 91, 104, 116, 130, 133, 143, 148, 154, 178, 197, 204, 210, 218, 221, 234, 240, 242, 261, 262, 272, 298, 302, 316, 341, 351, 368, 436, 446, 488, 488, 528, 556, 590, 612, 632, 644, 649, 663, 689, 692, 698, 704, 705, 711, 744, 766, 773, 784, 849, 864, 869, 876, 885, 894, 933, 941, 977, 980, 1009, 1055, 1078, 1094, 1119, 1170, 1183, 1226, 1242, 1250, 1278, 1282, 1286, 1292, 1296, 1302, 1322, 1345, 1352, 1356, 1382, 1393, 1454, 1460, 1461, 1468, 1471, 1472, 1473, 1478, 1489, 1492, 2165, 3029, 3033, 3034, 3049, 3050, 3059, 3061, 3068, 3105, 3110, 3114, 3118, 3144, 3147, 3152, 3170, 3173, 3209, 3455
Zero-point energy: 793 kJ/mol
Entropy at 298.15 K (vibrations below 60 cm^-1 counted as 60): 674.9 J/(mol K)
Rotational constants (GHz): 0.307, 0.247, 0.230

40
C12H19F3O3S2Si
C -0.46 3.43 -0.49
C 0.25 2.52 -0.17
C 1.16 1.47 0.32
C 1.58 1.87 1.76
C 0.45 1.75 2.77
S -0.16 0.05 2.93
C -0.63 -0.08 1.17
O -1.29 -1.32 0.92
C -2.52 -1.51 1.44
F -2.48 -1.95 2.70
F -3.27 -0.41 1.43
F -3.12 -2.43 0.71
C 0.52 0.04 0.17
Si -0.18 -0.21 -1.66
C 0.90 0.72 -2.86
C -1.94 0.45 -1.73
C -0.31 -2.00 -2.17
S 1.90 -1.13 0.37
C 1.22 -2.70 0.83
O 2.78 -0.75 1.44
O 2.47 -1.25 -0.95
H -1.10 4.23 -0.80
H 2.05 1.49 -0.30
H 1.90 2.91 1.72
H 2.42 1.26 2.07
H 0.80 2.02 3.76
H -0.39 2.39 2.51
H -1.31 0.74 0.96
H 0.51 0.57 -3.86
H 0.91 1.79 -2.67
H 1.92 0.34 -2.83
H -2.64 -0.21 -1.21
H -2.23 0.47 -2.78
H -2.04 1.46 -1.33
H 0.66 -2.49 -2.24
H -0.97 -2.57 -1.52
H -0.75 -2.00 -3.17
H 2.10 -3.35 0.84
H 0.79 -2.62 1.82
H 0.50 -3.03 0.10

ClCCSSCCc1ccccc1, C10H13ClS2

Harmonic vibrations (cm^-1): 22, 43, 56, 69, 103, 126, 134, 197, 200, 242, 286, 334, 361, 395, 413, 491, 520, 568, 628, 659, 711, 719, 754, 758, 767, 769, 861, 887, 933, 954, 983, 989, 1007, 1019, 1024, 1049, 1073, 1098, 1141, 1158, 1174, 1200, 1219, 1230, 1232, 1301, 1307, 1327, 1332, 1354, 1374, 1453, 1468, 1484, 1494, 1495, 1534, 1633, 1654, 3031, 3048, 3065, 3087, 3097, 3113, 3131, 3164, 3167, 3176, 3186, 3196, 3207
Zero-point energy: 547 kJ/mol
Entropy at 298.15 K (vibrations below 60 cm^-1 counted as 60): 499.9 J/(mol K)
Rotational constants (GHz): 0.612, 0.450, 0.290

26
C10H13ClS2
Cl -1.79 -1.39 3.04
C -1.17 0.26 2.70
C -2.12 0.97 1.76
S -1.54 2.64 1.34
S 0.31 2.36 0.53
C -0.01 2.15 -1.24
C -0.53 0.77 -1.65
C 0.39 -0.35 -1.23
C 1.69 -0.42 -1.73
C 2.55 -1.43 -1.32
C 2.13 -2.38 -0.40
C 0.83 -2.32 0.10
C -0.03 -1.32 -0.32
H -0.19 0.13 2.25
H -1.08 0.77 3.65
H -2.28 0.39 0.86
H -3.08 1.14 2.24
H -0.70 2.94 -1.55
H 0.96 2.35 -1.70
H -0.65 0.77 -2.74
H -1.52 0.62 -1.23
H 2.03 0.31 -2.45
H 3.56 -1.47 -1.72
H 2.81 -3.16 -0.07
H 0.49 -3.06 0.82
H -1.04 -1.29 0.07

FC(F)(F)c1ccc(-c2ccncc2)s1, C10H6F3NS

Harmonic vibrations (cm^-1): 16, 41, 58, 83, 137, 179, 240, 250, 345, 380, 383, 401, 433, 497, 534, 570, 597, 636, 644, 674, 710, 750, 754, 770, 822, 841, 878, 914, 980, 988, 1004, 1008, 1034, 1083, 1094, 1111, 1180, 1201, 1232, 1244, 1260, 1286, 1334, 1353, 1378, 1444, 1506, 1544, 1589, 1604, 1645, 3175, 3177, 3194, 3202, 3221, 3239
Zero-point energy: 370 kJ/mol
Entropy at 298.15 K (vibrations below 60 cm^-1 counted as 60): 467.1 J/(mol K)
Rotational constants (GHz): 1.827, 0.243, 0.225

21
C10H6F3NS
F -4.16 -0.73 1.67
C -3.97 0.05 0.60
F -4.31 1.29 0.97
F -4.84 -0.33 -0.34
C -2.58 -0.03 0.09
C -2.19 -0.26 -1.20
C -0.78 -0.25 -1.34
C -0.13 -0.02 -0.16
C 1.32 0.04 0.07
C 1.88 -0.26 1.32
C 3.26 -0.19 1.47
N 4.10 0.14 0.49
C 3.56 0.43 -0.70
C 2.20 0.40 -0.95
S -1.24 0.19 1.14
H -2.89 -0.43 -2.00
H -0.27 -0.44 -2.27
H 1.26 -0.55 2.15
H 3.70 -0.42 2.43
H 4.25 0.70 -1.48
H 1.82 0.67 -1.93

CC(=O)N[C@H]1CC(=O)N(C2CC2)C1, C9H14N2O2

Harmonic vibrations (cm^-1): 34, 47, 58, 67, 87, 104, 171, 189, 208, 315, 338, 354, 400, 412, 452, 523, 586, 612, 623, 654, 712, 776, 815, 840, 885, 906, 914, 960, 965, 1009, 1029, 1035, 1060, 1061, 1075, 1080, 1114, 1127, 1155, 1192, 1199, 1225, 1246, 1270, 1285, 1290, 1326, 1328, 1392, 1410, 1411, 1456, 1469, 1473, 1479, 1495, 1514, 1531, 1545, 1742, 1775, 3018, 3058, 3070, 3110, 3128, 3129, 3139, 3140, 3151, 3153, 3166, 3241, 3260, 3654
Zero-point energy: 599 kJ/mol
Entropy at 298.15 K (vibrations below 60 cm^-1 counted as 60): 484.0 J/(mol K)
Rotational constants (GHz): 1.228, 0.535, 0.452

27
C9H14N2O2
C -0.51 0.92 3.54
C 0.17 -0.10 2.65
O 1.31 -0.48 2.85
N -0.57 -0.56 1.61
C -0.02 -1.53 0.68
C -1.11 -1.98 -0.29
C -1.01 -1.00 -1.45
O -1.83 -0.83 -2.32
N 0.19 -0.35 -1.32
C 0.71 0.53 -2.31
C -0.08 1.75 -2.64
C 1.18 1.88 -1.85
C 1.01 -0.89 -0.25
H -0.39 0.61 4.57
H -0.00 1.87 3.41
H -1.57 1.04 3.31
H -1.50 -0.22 1.47
H 0.42 -2.35 1.25
H -0.89 -2.98 -0.68
H -2.11 -2.00 0.13
H 1.26 0.06 -3.11
H -0.08 2.08 -3.67
H -1.02 1.87 -2.12
H 2.06 2.30 -2.33
H 1.09 2.09 -0.79
H 1.57 -0.11 0.25
H 1.72 -1.64 -0.62

O/N=C/C#C[C@H]1CC[C@H]1C#Cc1ccc2[nH]nc(C(F)F)c2n1, C16H12F2N4O

Harmonic vibrations (cm^-1): 11, 24, 32, 39, 46, 48, 68, 86, 101, 111, 133, 152, 192, 216, 226, 244, 309, 346, 362, 390, 397, 407, 416, 433, 446, 449, 477, 499, 527, 528, 535, 566, 586, 647, 655, 685, 720, 732, 762, 796, 805, 806, 844, 846, 905, 939, 941, 947, 969, 992, 995, 999, 1061, 1084, 1093, 1104, 1115, 1116, 1155, 1181, 1188, 1216, 1235, 1242, 1269, 1273, 1283, 1284, 1290, 1319, 1349, 1367, 1378, 1383, 1398, 1443, 1445, 1471, 1487, 1504, 1518, 1554, 1619, 1646, 1653, 2293, 2302, 3076, 3079, 3084, 3094, 3116, 3137, 3141, 3153, 3191, 3205, 3688, 3844
Zero-point energy: 673 kJ/mol
Entropy at 298.15 K (vibrations below 60 cm^-1 counted as 60): 637.2 J/(mol K)
Rotational constants (GHz): 0.374, 0.125, 0.097

35
C16H12F2N4O
O 4.33 -0.99 -2.40
N 3.01 -0.55 -2.24
C 2.79 0.44 -3.03
C 1.51 1.06 -3.05
C 0.45 1.63 -3.11
C -0.84 2.28 -3.15
C -1.77 1.77 -4.29
C -2.40 0.77 -3.29
C -1.87 1.66 -2.13
C -1.35 1.01 -0.94
C -0.88 0.45 0.01
C -0.24 -0.23 1.10
C 1.05 -0.79 0.86
C 1.72 -1.46 1.86
C 1.04 -1.54 3.09
N 1.34 -2.09 4.29
N 0.36 -1.91 5.20
C -0.59 -1.23 4.58
C -1.82 -0.87 5.34
F -2.92 -1.37 4.73
F -1.97 0.48 5.39
C -0.23 -0.95 3.23
N -0.88 -0.30 2.26
H 4.37 -1.74 -1.80
H 3.58 0.80 -3.68
H -0.72 3.36 -3.07
H -2.47 2.54 -4.59
H -1.27 1.36 -5.16
H -3.47 0.61 -3.34
H -1.88 -0.18 -3.30
H -2.60 2.42 -1.87
H 1.49 -0.69 -0.12
H 2.70 -1.89 1.71
H 2.17 -2.59 4.57
H -1.77 -1.25 6.36